**Isomers, calculated (isolated molecules, 298.15 K)**

C8H13N3O4S (±0.03 eV):

isomer                                  relative enthalpy (eV)
C[C@@H](CS(N)(=O)=O)Oc1cc(CO)ncn1       0.000
CC(C)(C)NS(=O)(=O)c1ccnn1C(=O)O         0.056
CC(=O)NCN(C)c1ncoc1S(C)(=O)=O           0.656
OC[C@@H](O[C@H]1CC[C@@H](O)OC1)c1nnns1  1.879
O=S(=O)(c1ncon1)[C@@H]1CCNCOCC1         2.598

C12H18N2O (±0.011 eV):

isomer                                  relative enthalpy (eV)
c1nc(CC[C@@H]2CC[C@@H]3CCN[C@H]23)co1   0.000
c1nc(CC[C@@H]2CC[C@H]3CCN[C@H]32)co1    0.044
c1nc(CC[C@@H]2CC[C@@H]3CCN[C@@H]23)co1  0.454
c1nc(CC[C@@H]2CC[C@H]3CCN[C@@H]32)co1   0.534

C10H18BN3O3 (±0.012 eV):

isomer                                           relative enthalpy (eV)
C[C@@]1(C[C@H]2N[C@@]2(C#N)B(O)O)CC[C@H](O)CN1   0.000
C[C@@]1(C[C@H]2N[C@]2(C#N)B(O)O)CC[C@@H](O)CN1   0.018
C[C@@]1(C[C@@H]2N[C@@]2(C#N)B(O)O)CC[C@H](O)CN1  0.117

C12H25N3O (±0.011 eV):

isomer                             relative enthalpy (eV)
CN(C1CCCCC1)[C@@]1(N)NCC[C@H]1CO   0.000
CN(C1CCCCC1)[C@@]1(N)NCC[C@@H]1CO  0.031

C19H21NOS (±0.04 eV):

isomer                                                     relative enthalpy (eV)
C#CC[C@@](C)(CC)[C@H](Cc1cccnc1)C(=O)c1ccsc1               0.000
C#C[C@@H]1SC[C@@H]2CCC[C@@H](C(=O)Nc3ccc4c(c3)CC4)[C@H]21  0.040
C#Cc1ccccc1C#C[C@@H]1CCSCN[C@@H]2CCOC[C@@H]12              2.009

C8H13O4P (±0.01 eV):

isomer                    relative enthalpy (eV)
CP(C)COC(=O)/C=C\CC(=O)O  0.000
CP(C)COC(=O)/C=C/CC(=O)O  0.011

C11H18ClN3S (±0.011 eV):

isomer                                 relative enthalpy (eV)
CN(C)c1sncc1N(C)[C@@H]1CC[C@@H](Cl)C1  0.000
CN(C)c1sncc1N(C)[C@@H]1CC[C@H](Cl)C1   0.010

C9H14ClN (±0.009 eV):

isomer                         relative enthalpy (eV)
CN(C)[C@H]1C=C[C@H](CCl)C=C1   0.000
CN(C)[C@H]1C=C[C@@H](CCl)C=C1  0.003